Conformers of COC(=O)[C@]1([C@@H](O)c2cnn[nH]2)CCO[C@@H]1C (computed, gas phase, atoms numbered as in the SMILES, hydrogens last, ±0.1 kcal/mol)

{"conformer": "1", "shape": "C1-O2-C3-O4 -2°; O2-C3-C5-C6 164°; C3-C5-C6-O7 63°; C5-C6-O7-H22 -61°; C5-C6-C8-C9 75°; hydrogen bond O7-H···O4 1.93 Å", "relative_energy_kcal_per_mol": 0.00}
{"conformer": "2", "shape": "C1-O2-C3-O4 0°; O2-C3-C5-C6 -47°; C3-C5-C6-O7 -178°; C5-C6-O7-H22 -34°; C5-C6-C8-C9 65°; hydrogen bond O7-H···O15 1.90 Å", "relative_energy_kcal_per_mol": 0.19}
{"conformer": "3", "shape": "C1-O2-C3-O4 -2°; O2-C3-C5-C6 161°; C3-C5-C6-O7 175°; C5-C6-O7-H22 177°; C5-C6-C8-C9 -102°; hydrogen bond N12-H···O4 2.17 Å", "relative_energy_kcal_per_mol": 1.21}
{"conformer": "4", "shape": "C1-O2-C3-O4 2°; O2-C3-C5-C6 122°; C3-C5-C6-O7 -48°; C5-C6-O7-H22 176°; C5-C6-C8-C9 129°; hydrogen bond N12-H···O4 1.94 Å", "relative_energy_kcal_per_mol": 1.92}